## Conformers of CC(=O)O/N=C\P(C)C (calculated, gas phase, atoms numbered as in the SMILES, hydrogens last, machine-learned potential, ±0.4 kJ/mol)

conformer,shape,energy above the lowest (kJ/mol)
1,C1-C2-O4-N5 -2°; C2-O4-N5-C6 178°; N5-C6-P7-C8 62°,0.0
2,C1-C2-O4-N5 178°; C2-O4-N5-C6 175°; N5-C6-P7-C8 66°,3.4
3,C1-C2-O4-N5 0°; C2-O4-N5-C6 -180°; N5-C6-P7-C8 51°,14.3
4,C1-C2-O4-N5 180°; C2-O4-N5-C6 180°; N5-C6-P7-C8 51°,19.6